Computed vibrations (gas phase, harmonic)

**C1CN[C@@H]2C[C@@H]2SC1, C6H11NS**

Harmonic vibrations (cm^-1): 141, 182, 267, 279, 327, 341, 428, 494, 583, 672, 692, 710, 796, 828, 854, 877, 916, 965, 998, 1052, 1056, 1065, 1087, 1126, 1141, 1164, 1219, 1242, 1265, 1310, 1329, 1332, 1370, 1397, 1406, 1463, 1476, 1486, 1498, 1523, 3013, 3031, 3043, 3061, 3077, 3100, 3142, 3145, 3156, 3236, 3548
Zero-point energy: 104.2 kcal/mol
Entropy at 298.15 K (vibrations below 60 cm^-1 counted as 60): 353.5 J/(mol K)
Rotational constants (GHz): 2.322, 1.947, 1.199

**C1CN[C@@H]2C[C@H]2SC1, C6H11NS**

Harmonic vibrations (cm^-1): 146, 212, 291, 307, 341, 346, 417, 446, 512, 645, 717, 795, 807, 843, 876, 912, 953, 997, 1013, 1054, 1066, 1072, 1111, 1124, 1150, 1170, 1205, 1239, 1271, 1304, 1317, 1331, 1368, 1380, 1437, 1466, 1481, 1484, 1495, 1512, 2948, 3037, 3044, 3067, 3079, 3095, 3101, 3150, 3174, 3246, 3505
Zero-point energy: 104.4 kcal/mol
Entropy at 298.15 K (vibrations below 60 cm^-1 counted as 60): 351.1 J/(mol K)
Rotational constants (GHz): 2.261, 1.974, 1.159

**C[C@@H]([SiH3])OS(C)(=O)=O, C3H10O3SSi**

Harmonic vibrations (cm^-1): 28, 60, 124, 154, 184, 201, 229, 262, 307, 316, 365, 502, 515, 540, 602, 637, 736, 778, 820, 916, 952, 958, 961, 980, 988, 1006, 1066, 1139, 1212, 1286, 1365, 1366, 1392, 1415, 1464, 1467, 1492, 1514, 2255, 2264, 2282, 3041, 3053, 3076, 3119, 3137, 3181, 3192
Zero-point energy: 84.2 kcal/mol
Entropy at 298.15 K (vibrations below 60 cm^-1 counted as 60): 423.8 J/(mol K)
Rotational constants (GHz): 2.578, 0.916, 0.815

**CC(=O)Nc1ccnc(/N=C\[C@@H]2CNC[C@@H](N)C2)c1, C13H19N5O**

Harmonic vibrations (cm^-1): 6, 17, 34, 40, 71, 83, 94, 118, 154, 192, 205, 231, 251, 277, 280, 331, 337, 356, 382, 420, 443, 467, 486, 531, 533, 542, 554, 613, 653, 674, 692, 713, 759, 775, 802, 840, 859, 866, 874, 889, 898, 912, 951, 964, 993, 997, 998, 1007, 1020, 1033, 1051, 1060, 1092, 1120, 1125, 1148, 1182, 1190, 1196, 1236, 1248, 1278, 1280, 1284, 1306, 1328, 1338, 1342, 1346, 1362, 1387, 1400, 1411, 1414, 1430, 1446, 1479, 1485, 1488, 1496, 1497, 1504, 1511, 1550, 1628, 1647, 1657, 1702, 1777, 2952, 3018, 3028, 3029, 3052, 3066, 3077, 3080, 3100, 3122, 3125, 3175, 3175, 3186, 3268, 3494, 3522, 3580, 3629
Zero-point energy: 202.0 kcal/mol
Entropy at 298.15 K (vibrations below 60 cm^-1 counted as 60): 578.1 J/(mol K)
Rotational constants (GHz): 1.030, 0.137, 0.130

**CC(=O)Nc1ccnc(/N=C\[C@@H]2CNC[C@H](N)C2)c1, C13H19N5O**

Harmonic vibrations (cm^-1): 16, 28, 30, 43, 64, 82, 98, 123, 167, 180, 199, 239, 252, 266, 286, 332, 343, 375, 389, 408, 436, 465, 472, 521, 531, 543, 549, 598, 616, 648, 686, 716, 765, 776, 809, 853, 867, 871, 879, 883, 910, 915, 948, 969, 998, 1000, 1001, 1007, 1031, 1058, 1059, 1084, 1122, 1131, 1132, 1156, 1167, 1176, 1182, 1218, 1248, 1280, 1294, 1305, 1308, 1316, 1332, 1341, 1357, 1369, 1384, 1398, 1402, 1410, 1425, 1437, 1478, 1481, 1487, 1497, 1498, 1500, 1511, 1550, 1628, 1647, 1656, 1708, 1775, 2993, 3003, 3014, 3020, 3054, 3063, 3074, 3078, 3086, 3111, 3128, 3172, 3175, 3187, 3268, 3484, 3512, 3572, 3632
Zero-point energy: 202.0 kcal/mol
Entropy at 298.15 K (vibrations below 60 cm^-1 counted as 60): 578.8 J/(mol K)
Rotational constants (GHz): 0.849, 0.146, 0.142